## Bond lengths and angles of CC(=O)/C=C/C(=O)Cc1ccc(N)cc1 (calculated, gas phase, atoms numbered as in the SMILES, hydrogens last)

{"bond": "C1-C2", "length_angstrom": 1.505}
{"bond": "C2=O3", "length_angstrom": 1.216}
{"bond": "C2-C4", "length_angstrom": 1.485}
{"bond": "C4=C5", "length_angstrom": 1.339}
{"bond": "C5-C6", "length_angstrom": 1.485}
{"bond": "C6=O7", "length_angstrom": 1.216}
{"bond": "C6-C8", "length_angstrom": 1.514}
{"bond": "C8-C9", "length_angstrom": 1.511}
{"bond": "C9:C10", "length_angstrom": 1.395}
{"bond": "C10:C11", "length_angstrom": 1.386}
{"bond": "C11:C12", "length_angstrom": 1.397}
{"bond": "C12-N13", "length_angstrom": 1.396}
{"bond": "C12:C14", "length_angstrom": 1.395}
{"bond": "C14:C15", "length_angstrom": 1.389}
{"bond": "C15:C9", "length_angstrom": 1.392}

{"angle": "C1-C2-O3", "value_degrees": 121.8}
{"angle": "C1-C2-C4", "value_degrees": 119.2}
{"angle": "O3-C2-C4", "value_degrees": 119.0}
{"angle": "C2-C4-C5", "value_degrees": 124.2}
{"angle": "C4-C5-C6", "value_degrees": 124.7}
{"angle": "C5-C6-O7", "value_degrees": 119.0}
{"angle": "C5-C6-C8", "value_degrees": 119.8}
{"angle": "O7-C6-C8", "value_degrees": 121.2}
{"angle": "C6-C8-C9", "value_degrees": 110.5}
{"angle": "C8-C9-C10", "value_degrees": 120.3}
{"angle": "C8-C9-C15", "value_degrees": 121.6}
{"angle": "C10-C9-C15", "value_degrees": 118.1}
{"angle": "C9-C10-C11", "value_degrees": 121.1}
{"angle": "C10-C11-C12", "value_degrees": 120.6}